# Geometry and vibrations of C[P@](CC#Cc1cccc(CO)c1)CCOc1c(N)cccc1F, C19H21FNO2P, calculated (gas phase, Å, at the energy minimum)

Vibrational wavenumbers, cm⁻¹: 20, 27, 31, 37, 59, 67, 82, 102, 108, 120, 133, 167, 180, 202, 211, 238, 248, 250, 261, 271, 288, 303, 323, 333, 347, 373, 382, 392, 428, 435, 458, 492, 507, 527, 540, 553, 557, 572, 578, 627, 641, 644, 684, 691, 705, 716, 726, 733, 754, 786, 802, 806, 858, 864, 872, 912, 918, 930, 933, 965, 987, 992, 998, 1014, 1014, 1027, 1039, 1079, 1081, 1098, 1111, 1150, 1180, 1183, 1192, 1200, 1221, 1223, 1236, 1261, 1271, 1283, 1300, 1315, 1319, 1334, 1339, 1342, 1374, 1381, 1426, 1428, 1440, 1450, 1466, 1468, 1475, 1507, 1515, 1518, 1523, 1547, 1627, 1630, 1647, 1651, 1666, 2291, 3018, 3023, 3034, 3036, 3037, 3071, 3079, 3084, 3114, 3120, 3146, 3169, 3176, 3183, 3196, 3196, 3206, 3221, 3560, 3672, 3789
Zero-point energy: 226.9 kcal/mol
Entropy at 298.15 K (vibrations below 60 cm^-1 counted as 60): 678.1 J/(mol K)
Rotational constants (GHz): 0.340, 0.182, 0.158

45
C19H21FNO2P
C 3.70 -0.29 0.04
P 3.86 -0.97 1.74
C 2.92 -2.58 1.56
C 1.70 -2.51 0.77
C 0.70 -2.34 0.10
C -0.47 -2.04 -0.65
C -1.65 -2.78 -0.47
C -2.80 -2.43 -1.17
C -2.79 -1.35 -2.04
C -1.62 -0.61 -2.23
C -1.60 0.56 -3.18
O -2.77 1.36 -3.09
C -0.47 -0.96 -1.53
C 2.69 0.07 2.72
C 1.20 0.12 2.45
O 0.99 0.68 1.15
C -0.23 1.23 0.87
C -0.22 2.25 -0.09
N 0.99 2.55 -0.72
C -1.41 2.89 -0.45
C -2.61 2.49 0.13
C -2.65 1.45 1.04
C -1.46 0.83 1.39
F -1.50 -0.20 2.25
H 4.08 0.73 0.05
H 2.68 -0.30 -0.33
H 4.34 -0.88 -0.62
H 3.62 -3.29 1.12
H 2.71 -2.94 2.57
H -1.65 -3.61 0.22
H -3.71 -3.00 -1.02
H -3.69 -1.07 -2.58
H -1.57 0.21 -4.21
H -0.70 1.16 -3.00
H -2.81 1.68 -2.18
H 0.43 -0.37 -1.65
H 2.82 -0.25 3.76
H 3.10 1.09 2.68
H 0.71 0.75 3.19
H 0.76 -0.88 2.49
H 1.06 3.49 -1.07
H 1.80 2.26 -0.19
H -1.38 3.68 -1.18
H -3.53 3.00 -0.14
H -3.56 1.10 1.49